Conformers (calculated, isolated molecules, atoms numbered as in the SMILES, hydrogens last, ±0.1 kcal/mol)

C#C[C@@]12CCC[C@@H]1CN[C@@](OC)([N+](=O)[O-])N2:

conformer	shape	relative energy (kcal/mol)
1	N9-C10-O11-C12 56°; N9-C10-N13-O14 -5°; hydrogen bond N9-H···O14 2.05 Å	0.00
2	N9-C10-O11-C12 54°; N9-C10-N13-O14 179°; hydrogen bond N9-H···O15 2.03 Å	0.68
3	N9-C10-O11-C12 -55°; N9-C10-N13-O14 174°; hydrogen bond N9-H···O15 2.09 Å	1.51
4	N9-C10-O11-C12 -67°; N9-C10-N13-O14 -23°	3.53

C#C[C@@]12CCC[C@H]1CN[C@@](OC)([N+](=O)[O-])N2:

conformer	shape	relative energy (kcal/mol)
1	N9-C10-O11-C12 -65°; N9-C10-N13-O14 -15°; C2 on C3 axial; C4 on C3 equatorial; C6 on C7 equatorial; O11 on C10 equatorial; N13 on C10 axial	0.00
2	N9-C10-O11-C12 49°; N9-C10-N13-O14 -13°; C2 on C3 axial; C4 on C3 equatorial; C6 on C7 equatorial; O11 on C10 equatorial; N13 on C10 axial	2.10
3	N9-C10-O11-C12 -166°; N9-C10-N13-O14 165°; C2 on C3 axial; C4 on C3 equatorial; C6 on C7 equatorial; O11 on C10 equatorial; N13 on C10 axial	2.38
4	N9-C10-O11-C12 64°; N9-C10-N13-O14 177°; C2 on C3 axial; C4 on C3 equatorial; C6 on C7 equatorial; O11 on C10 equatorial; N13 on C10 axial	3.83
5	N9-C10-O11-C12 176°; N9-C10-N13-O14 -60°; hydrogen bond N16-H···O15 2.01 Å	5.81

C#C[C@@]12CCC[C@H]1CN[C@](OC)([N+](=O)[O-])N2:

conformer	shape	relative energy (kcal/mol)
1	N9-C10-O11-C12 69°; N9-C10-N13-O14 -150°	0.00
2	N9-C10-O11-C12 -49°; N9-C10-N13-O14 161°; C2 on C3 axial; C4 on C3 equatorial; C6 on C7 equatorial; O11 on C10 axial; N13 on C10 equatorial; hydrogen bond N9-H···O15 2.07 Å	0.01
3	N9-C10-O11-C12 171°; N9-C10-N13-O14 37°; hydrogen bond N16-H···O15 2.13 Å	0.99
4	N9-C10-O11-C12 -180°; N9-C10-N13-O14 -151°; C2 on C3 axial; C4 on C3 equatorial; C6 on C7 equatorial; O11 on C10 axial; N13 on C10 equatorial	1.53
5	N9-C10-O11-C12 -42°; N9-C10-N13-O14 33°; C2 on C3 axial; C4 on C3 equatorial; C6 on C7 equatorial; O11 on C10 axial; N13 on C10 equatorial	2.37

NC[C@@H]1CCN(Cl)C(=O)C1:

conformer	shape	relative energy (kcal/mol)
1	H11-N1-C2-C3 -72°; N1-C2-C3-C4 -64°	0.00
2	H11-N1-C2-C3 -81°; N1-C2-C3-C4 59°	0.58
3	H11-N1-C2-C3 57°; N1-C2-C3-C4 -177°	0.80
4	H11-N1-C2-C3 76°; N1-C2-C3-C4 71°	0.97
5	H11-N1-C2-C3 62°; N1-C2-C3-C4 60°	1.32

C[C@@]1(O)CC[C@@H](N)[C@@]1(C=O)Oc1c(CN)oc([Si](C)(C)C)c1S:

conformer	shape	relative energy (kcal/mol)
1	C1-C2-O3-H27 -70°; C5-C6-N7-H33 -169°; C6-C8-C9-O10 -96°; C6-C8-O11-C12 155°; C8-O11-C12-C13 -120°; hydrogen bond O3-H···O10 1.97 Å	0.00
2	C1-C2-O3-H27 54°; C5-C6-N7-H33 -59°; C6-C8-C9-O10 8°; C6-C8-O11-C12 -103°; C8-O11-C12-C13 -83°	2.39
3	C1-C2-O3-H27 175°; C5-C6-N7-H33 -74°; C6-C8-C9-O10 -95°; C6-C8-O11-C12 -133°; C8-O11-C12-C13 -87°; hydrogen bond O3-H···O10 1.99 Å; hydrogen bond N15-H···O3 2.19 Å	2.97
4	C1-C2-O3-H27 56°; C5-C6-N7-H33 -76°; C6-C8-C9-O10 -9°; C6-C8-O11-C12 -95°; C8-O11-C12-C13 77°	3.50
5	C1-C2-O3-H27 -30°; C5-C6-N7-H33 175°; C6-C8-C9-O10 166°; C6-C8-O11-C12 -37°; C8-O11-C12-C13 119°	3.69

C[C@@]1(O)CC[C@@H](N)[C@]1(C=O)Oc1c(CN)oc([Si](C)(C)C)c1S:

conformer	shape	relative energy (kcal/mol)
1	C1-C2-O3-H27 -83°; C5-C6-N7-H33 42°; C6-C8-C9-O10 32°; C6-C8-O11-C12 141°; C8-O11-C12-C13 114°	0.00
2	C1-C2-O3-H27 -73°; C5-C6-N7-H33 -53°; C6-C8-C9-O10 -137°; C6-C8-O11-C12 56°; C8-O11-C12-C13 101°	1.07
3	C1-C2-O3-H27 -62°; C5-C6-N7-H33 62°; C6-C8-C9-O10 -130°; C6-C8-O11-C12 14°; C8-O11-C12-C13 -100°	1.24
4	C1-C2-O3-H27 -86°; C5-C6-N7-H33 42°; C6-C8-C9-O10 32°; C6-C8-O11-C12 144°; C8-O11-C12-C13 113°	1.40
5	C1-C2-O3-H27 -56°; C5-C6-N7-H33 56°; C6-C8-C9-O10 84°; C6-C8-O11-C12 -152°; C8-O11-C12-C13 118°	3.14